Geometry and vibrations of CO/C(CS(C)(=O)=O)=N/CC#N, C6H10N2O3S (computed, isolated molecules, Å, at the energy minimum)

Frequencies (harmonic, cm-1): 30, 42, 81, 100, 121, 190, 191, 207, 217, 234, 294, 305, 339, 347, 365, 445, 458, 500, 553, 622, 706, 728, 807, 842, 899, 927, 978, 983, 1024, 1050, 1100, 1159, 1184, 1186, 1227, 1258, 1282, 1347, 1360, 1365, 1385, 1452, 1456, 1463, 1482, 1492, 1509, 1511, 1729, 2292, 3063, 3066, 3066, 3086, 3124, 3146, 3154, 3171, 3179, 3186
Zero-point energy: 443 kJ/mol
Entropy at 298.15 K (vibrations below 60 cm^-1 counted as 60): 477.6 J/(mol K)
Rotational constants (GHz): 0.998, 0.687, 0.484

22
C6H10N2O3S
N -0.7784 -1.2443 0.6792
H 3.0039 2.0151 -0.1212
C -0.5521 0.9401 -0.5283
N -3.9109 0.1224 0.9158
H -0.5500 1.1530 -1.5945
C -2.8745 -0.2076 1.3083
S 0.7298 1.9384 0.2206
H -1.4727 1.3240 -0.0902
H 1.1682 -2.6884 -0.2722
C -1.5335 -0.6099 1.7535
O 0.7900 1.5942 1.6122
H -0.3357 -3.0271 -1.1400
H -1.6487 -1.3335 2.5564
C 2.2200 1.3921 -0.5461
O 0.3459 -1.0732 -1.2857
H 1.1690 -2.7337 -2.0618
H -1.0184 0.2626 2.1582
H 2.3878 0.3465 -0.3086
C -0.3708 -0.5319 -0.2854
C 0.6007 -2.4769 -1.1753
H 2.1471 1.5482 -1.6184
O 0.4831 3.2898 -0.1766